## Isomers (calculated, isolated molecules, 298.15 K, ±0.2 kcal/mol)

### C14H17N3O3S

| isomer | enthalpy above the lowest of these (kcal/mol) |
| --- | --- |
| NC(=O)[C@@H]1CC[C@@H](Oc2ccc3oc(S)nc3c2)CNC1 | 0.0 |
| NC(=O)[C@@H]1CC[C@H](Oc2ccc3oc(S)nc3c2)CNC1 | 0.7 |

### C10H15NO

| isomer | enthalpy above the lowest of these (kcal/mol) |
| --- | --- |
| CC(C)(C)C/N=C/c1ccco1 | 0.0 |
| CC(C)(C)C/N=C\c1ccco1 | 2.3 |

### C6H10FNO

| isomer | enthalpy above the lowest of these (kcal/mol) |
| --- | --- |
| C=CO[C@@H](/C=C/F)CN | 0.0 |
| C=CO[C@@H](/C=C\F)CN | 0.1 |